Computed positions (Å), a molecule relaxed and distorted. Atoms in the order of the SMILES, hydrogens last

**C=C(C)[C@H](O)[C@@H](O)Cc1ccc(C(F)(F)F)cc1**

Relaxed:
33
positions
C -2.444 -0.505 1.120
C -1.433 -0.893 1.900
C -1.468 -0.768 3.394
C -0.212 -1.522 1.281
O -0.051 -2.873 1.734
C 1.101 -0.846 1.658
O 2.178 -1.555 1.072
C 1.189 0.610 1.212
C 0.910 0.851 -0.248
C 1.765 0.359 -1.238
C 1.493 0.578 -2.581
C 0.361 1.298 -2.952
C 0.096 1.570 -4.400
F 0.741 2.667 -4.827
F -1.205 1.768 -4.645
F 0.497 0.560 -5.181
C -0.492 1.806 -1.981
C -0.213 1.579 -0.638
H -3.342 -0.070 1.538
H -2.392 -0.608 0.045
H -1.223 -1.719 3.865
H -0.737 -0.038 3.748
H -2.453 -0.451 3.732
H -0.305 -1.506 0.192
H -0.784 -3.389 1.389
H 1.196 -0.876 2.748
H 2.001 -2.487 1.230
H 2.195 0.951 1.458
H 0.492 1.197 1.811
H 2.637 -0.210 -0.950
H 2.154 0.187 -3.341
H -1.368 2.368 -2.269
H -0.883 1.965 0.118

137.0 kcal/mol higher:
33
positions
C -2.561 -0.566 1.069
C -1.546 -0.977 1.964
C -1.692 -0.892 3.386
C -0.225 -1.499 1.291
O -0.213 -2.868 1.728
C 1.137 -0.822 1.631
O 2.149 -1.554 1.160
C 1.195 0.598 1.184
C 0.944 0.821 -0.229
C 1.811 0.376 -1.192
C 1.520 0.627 -2.556
C 0.320 1.174 -3.033
C 0.040 1.672 -4.380
F 0.815 2.650 -4.809
F -1.151 1.688 -4.609
F 0.485 0.550 -5.149
C -0.377 1.893 -2.026
C -0.230 1.498 -0.540
H -3.324 0.024 1.469
H -2.306 -0.495 0.073
H -1.203 -1.798 3.839
H -0.805 -0.016 3.747
H -2.522 -0.608 3.772
H -0.417 -1.454 0.270
H -0.807 -3.330 1.459
H 1.292 -0.770 2.872
H 1.994 -2.539 1.028
H 2.139 1.039 1.423
H 0.499 1.210 1.831
H 2.704 -0.225 -0.938
H 2.285 0.115 -3.340
H -1.357 2.290 -2.237
H -0.816 1.985 0.059